Enthalpies of isomers (calculated, gas phase, 298.15 K, ±0.01 eV):

**C10H19N3**

{"isomer": "C1C[C@H]2C[C@H]3NCNC[C@@H]3C[C@H]2N1", "delta_h_relative_to_the_lowest_isomer_listed_ev": 0.000}
{"isomer": "C1C[C@H]2C[C@@H]3NCNC[C@H]3C[C@H]2N1", "delta_h_relative_to_the_lowest_isomer_listed_ev": 0.027}
{"isomer": "C1C[C@H]2C[C@H]3NCNC[C@H]3C[C@H]2N1", "delta_h_relative_to_the_lowest_isomer_listed_ev": 0.171}
{"isomer": "C1C[C@H]2C[C@@H]3NCNC[C@H]3C[C@@H]2N1", "delta_h_relative_to_the_lowest_isomer_listed_ev": 0.262}

**C11H13FN4O2S2**

{"isomer": "O=S(=O)(N[C@H]1CC[C@@H](F)SC1)c1cc2[nH]cnc2cn1", "delta_h_relative_to_the_lowest_isomer_listed_ev": 0.000}
{"isomer": "O=S(=O)(N[C@H]1CC[C@H](F)SC1)c1cc2[nH]cnc2cn1", "delta_h_relative_to_the_lowest_isomer_listed_ev": 0.032}

**C6H9NO3S**

{"isomer": "C[S@](=O)[C@@H](O)CC(=O)CC#N", "delta_h_relative_to_the_lowest_isomer_listed_ev": 0.000}
{"isomer": "C[S@](=O)[C@H](O)CC(=O)CC#N", "delta_h_relative_to_the_lowest_isomer_listed_ev": 0.054}